# Bonds broken and formed (calculated, gas phase, 298.15 K, bond dissociation enthalpies in kJ/mol, ±2 kJ/mol)

C#CC=CC[N+](=O)[O-] + hydrogen bromide, Br → C#CC=CCBr + O=[NH+][O-]: ΔH 26 kJ/mol
  broken: C-N in C#CC=CC[N+](=O)[O-] 173, Br-H in hydrogen bromide, Br 365
  formed: C-Br in C#CC=CCBr 218, N-H in O=[NH+][O-] 294

isopropylcyclohexane, CC(C)C1CCCCC1 + hydrogen chloride, Cl → chloromethane, CCl + ethylcyclohexane, CCC1CCCCC1: ΔH 31 kJ/mol
  broken: C-C in isopropylcyclohexane, CC(C)C1CCCCC1 363, Cl-H in hydrogen chloride, Cl 431
  formed: C-Cl in chloromethane, CCl 350, C-H in ethylcyclohexane, CCC1CCCCC1 413